Distorted molecules, computed positions (Å) and forces (eV/Å, ±0.009). Atoms in the order of the SMILES, hydrogens last

CO/C(CNC(C)=O)=N/C[SiH3]

Energy above the relaxed shape: 0.549 eV

| atom | x (Å) | y (Å) | z (Å) | Fx (eV/Å) | Fy (eV/Å) | Fz (eV/Å) |
| --- | --- | --- | --- | --- | --- | --- |
| C1 | -3.171 | 0.596 | -1.046 | -2.222 | 0.829 | 0.809 |
| O2 | -2.503 | 0.277 | 0.169 | -0.590 | 0.021 | -0.751 |
| C3 | -1.439 | -0.512 | 0.010 | 2.064 | -0.428 | -2.686 |
| C4 | -0.793 | -0.714 | 1.319 | 1.888 | -0.164 | 0.031 |
| N5 | 0.156 | 0.357 | 1.650 | -1.204 | 0.692 | 0.110 |
| C6 | 1.504 | 0.233 | 1.602 | -0.604 | -1.240 | -0.097 |
| C7 | 2.279 | 1.476 | 1.898 | -0.594 | 0.876 | -1.838 |
| O8 | 2.000 | -0.856 | 1.325 | 0.425 | 0.609 | 0.099 |
| N9 | -0.992 | -0.849 | -1.174 | -1.657 | 0.725 | 1.856 |
| C10 | 0.235 | -1.589 | -1.391 | 0.974 | 2.174 | 3.998 |
| Si11 | 1.484 | -0.390 | -2.092 | -1.009 | 1.257 | -0.087 |
| H12 | -4.081 | 1.178 | -0.726 | 1.057 | -0.359 | -0.290 |
| H13 | -2.582 | 1.167 | -1.729 | 0.604 | 0.345 | -0.224 |
| H14 | -3.556 | -0.268 | -1.561 | 0.237 | -0.562 | -0.054 |
| H15 | -0.184 | -1.608 | 1.304 | -0.100 | -0.289 | 0.130 |
| H16 | -1.546 | -0.774 | 2.059 | -0.613 | -0.073 | 0.881 |
| H17 | -0.251 | 1.258 | 1.862 | 0.228 | -0.189 | -0.075 |
| H18 | 1.675 | 2.293 | 2.301 | 0.038 | -0.276 | 0.059 |
| H19 | 2.669 | 1.832 | 0.907 | -0.112 | -0.315 | 0.920 |
| H20 | 3.080 | 1.245 | 2.537 | 1.057 | -0.217 | 0.728 |
| H21 | 0.697 | -1.993 | -0.424 | -0.516 | 0.262 | -1.256 |
| H22 | 0.050 | -2.336 | -2.043 | -0.547 | -2.579 | -2.126 |
| H23 | 2.760 | -1.011 | -2.210 | 0.939 | -0.406 | -0.147 |
| H24 | 0.985 | 0.087 | -3.430 | 0.268 | -0.151 | 0.371 |
| H25 | 1.576 | 0.828 | -1.194 | -0.012 | -0.541 | -0.364 |

NC(=O)[C@@H]1C=C[C@@H](F)C=C1

Energy above the relaxed shape: 1.541 eV

| atom | x (Å) | y (Å) | z (Å) | Fx (eV/Å) | Fy (eV/Å) | Fz (eV/Å) |
| --- | --- | --- | --- | --- | --- | --- |
| N1 | 1.846 | 1.419 | -0.381 | 8.028 | 1.704 | -1.825 |
| C2 | 0.935 | 1.805 | 0.381 | -4.027 | 3.124 | 6.182 |
| O3 | 1.013 | 2.730 | 1.273 | -0.005 | -2.621 | -2.890 |
| C4 | -0.319 | 0.960 | 0.271 | -2.859 | 1.342 | -0.495 |
| C5 | -0.483 | -0.063 | 1.354 | 1.217 | 6.680 | 2.370 |
| C6 | -0.546 | -1.301 | 1.144 | 0.295 | -5.871 | 0.002 |
| C7 | -0.545 | -1.982 | -0.225 | -1.945 | 2.800 | 1.800 |
| F8 | -1.702 | -2.739 | -0.200 | -0.134 | -0.771 | -0.540 |
| C9 | -0.619 | -0.987 | -1.308 | -0.692 | 3.947 | -0.662 |
| C10 | -0.608 | 0.413 | -1.075 | 1.170 | -4.261 | -0.432 |
| H11 | 1.839 | 0.661 | -0.972 | -0.714 | -1.843 | -1.281 |
| H12 | 2.835 | 1.848 | -0.282 | -2.538 | -0.760 | -0.094 |
| H13 | -1.165 | 1.718 | 0.350 | 0.919 | -0.592 | 0.549 |
| H14 | -0.416 | 0.460 | 2.386 | -0.298 | -1.405 | -1.613 |
| H15 | -0.578 | -1.996 | 2.016 | -0.119 | 0.465 | -0.891 |
| H16 | 0.288 | -2.567 | -0.353 | 1.764 | -1.935 | -0.160 |
| H17 | -0.844 | -1.326 | -2.322 | 0.160 | -0.061 | 0.349 |
| H18 | -0.640 | 1.109 | -1.891 | -0.222 | 0.056 | -0.369 |